Bonds broken and formed (computed, gas phase, 298.15 K, bond dissociation enthalpies in kJ/mol, ±2 kJ/mol)

CC=CC(=O)CNC(C)=O + S -> CS + CC=CC(=O)CNC=O; broken C-C in CC=CC(=O)CNC(C)=O 372.8, S-H in S 380.5; formed C-S in CS 311.1, C-H in CC=CC(=O)CNC=O 397.1; ΔH 753.3 - 708.2 = 45.1 kJ/mol

COC(=O)C1CC(=O)N(C)C1 + N -> COC(N)=O + CN1CCCC1=O; broken C-C in COC(=O)C1CC(=O)N(C)C1 379.2, N-H in N 448.6; formed C-N in COC(N)=O 435.9, C-H in CN1CCCC1=O 409.9; ΔH 827.8 - 845.8 = -18.0 kJ/mol

COc1ccc(CC=CC2CCC2)cc1 + C -> CCc1ccc(OC)cc1 + C=CC1CCC1; broken C-C in COc1ccc(CC=CC2CCC2)cc1 370.8, C-H in C 438.0; formed C-C in CCc1ccc(OC)cc1 321.9, C-H in C=CC1CCC1 464.9; ΔH 808.8 - 786.8 = 22.0 kJ/mol

CC(=O)NCCCCC#N + Cl -> CC(=O)NCCCCCl + C#N; broken C-C in CC(=O)NCCCCC#N 513.4, Cl-H in Cl 431.1; formed C-Cl in CC(=O)NCCCCCl 361.3, C-H in C#N 528.3; ΔH 944.5 - 889.6 = 54.9 kJ/mol

CSC(=O)Cc1ccc(Cl)cc1 + O -> CSC(=O)CO + Clc1ccccc1; broken C-C in CSC(=O)Cc1ccc(Cl)cc1 410.5, O-H in O 496.4; formed C-O in CSC(=O)CO 373.4, C-H in Clc1ccccc1 474.5; ΔH 906.9 - 847.9 = 59.0 kJ/mol